Computed conformers (isolated molecules, atoms numbered as in the SMILES, hydrogens last, ±0.1 kcal/mol):

O=[N+]([O-])CCc1cccc(O)c1

| conformer | shape | ΔE (kcal/mol) |
| --- | --- | --- |
| 1 | O1-N2-C4-C5 -55°; N2-C4-C5-C6 -63°; C4-C5-C6-C7 -89°; C9-C10-O11-H20 176° | 0.00 |
| 2 | O1-N2-C4-C5 127°; N2-C4-C5-C6 -63°; C4-C5-C6-C7 93°; C9-C10-O11-H20 0° | 0.29 |
| 3 | O1-N2-C4-C5 -52°; N2-C4-C5-C6 -63°; C4-C5-C6-C7 -81°; C9-C10-O11-H20 0° | 0.52 |
| 4 | O1-N2-C4-C5 91°; N2-C4-C5-C6 -179°; C4-C5-C6-C7 92°; C9-C10-O11-H20 1° | 0.64 |
| 5 | O1-N2-C4-C5 89°; N2-C4-C5-C6 -180°; C4-C5-C6-C7 -87°; C9-C10-O11-H20 180° | 0.73 |

O=[N+]([O-])c1cccc(CCCO)c1

| conformer | shape | ΔE (kcal/mol) |
| --- | --- | --- |
| 1 | O1-N2-C4-C5 -178°; C7-C8-C9-C10 83°; C8-C9-C10-C11 60°; C9-C10-C11-O12 57°; C10-C11-O12-H23 -178° | 0.00 |
| 2 | O1-N2-C4-C5 -1°; C7-C8-C9-C10 -100°; C8-C9-C10-C11 59°; C9-C10-C11-O12 57°; C10-C11-O12-H23 177° | 0.01 |
| 3 | O1-N2-C4-C5 180°; C7-C8-C9-C10 -95°; C8-C9-C10-C11 61°; C9-C10-C11-O12 56°; C10-C11-O12-H23 69° | 0.27 |
| 4 | O1-N2-C4-C5 -1°; C7-C8-C9-C10 -88°; C8-C9-C10-C11 -178°; C9-C10-C11-O12 -62°; C10-C11-O12-H23 -179° | 0.64 |
| 5 | O1-N2-C4-C5 -1°; C7-C8-C9-C10 -92°; C8-C9-C10-C11 179°; C9-C10-C11-O12 61°; C10-C11-O12-H23 179° | 0.87 |

O=[N+]([O-])c1cccc(CCc2ccccc2)c1

| conformer | shape | ΔE (kcal/mol) |
| --- | --- | --- |
| 1 | O1-N2-C4-C5 -1°; C7-C8-C9-C10 -94°; C8-C9-C10-C11 61°; C9-C10-C11-C12 -97° | 0.00 |
| 2 | O1-N2-C4-C5 -2°; C7-C8-C9-C10 -91°; C8-C9-C10-C11 63°; C9-C10-C11-C12 -96° | 0.00 |
| 3 | O1-N2-C4-C5 3°; C7-C8-C9-C10 -89°; C8-C9-C10-C11 -61°; C9-C10-C11-C12 -77° | 0.06 |

OCCCc1cccc(-c2ccccc2)c1

| conformer | shape | ΔE (kcal/mol) |
| --- | --- | --- |
| 1 | H17-O1-C2-C3 -175°; O1-C2-C3-C4 59°; C2-C3-C4-C5 59°; C3-C4-C5-C6 77°; C8-C9-C10-C11 -38° | 0.00 |
| 2 | H17-O1-C2-C3 176°; O1-C2-C3-C4 59°; C2-C3-C4-C5 60°; C3-C4-C5-C6 80°; C8-C9-C10-C11 -143° | 0.09 |
| 3 | H17-O1-C2-C3 -178°; O1-C2-C3-C4 59°; C2-C3-C4-C5 60°; C3-C4-C5-C6 -99°; C8-C9-C10-C11 -141° | 0.14 |
| 4 | H17-O1-C2-C3 -178°; O1-C2-C3-C4 64°; C2-C3-C4-C5 -179°; C3-C4-C5-C6 -97°; C8-C9-C10-C11 141° | 0.85 |
| 5 | H17-O1-C2-C3 -65°; O1-C2-C3-C4 -62°; C2-C3-C4-C5 178°; C3-C4-C5-C6 -87°; C8-C9-C10-C11 39° | 1.04 |

OCCc1cccc(Cl)c1

| conformer | shape | ΔE (kcal/mol) |
| --- | --- | --- |
| 1 | H11-O1-C2-C3 -61°; O1-C2-C3-C4 63°; C2-C3-C4-C5 -94° | 0.00 |
| 2 | H11-O1-C2-C3 178°; O1-C2-C3-C4 180°; C2-C3-C4-C5 -90° | 1.02 |
| 3 | H11-O1-C2-C3 -173°; O1-C2-C3-C4 67°; C2-C3-C4-C5 -83° | 1.18 |
| 4 | H11-O1-C2-C3 172°; O1-C2-C3-C4 -68°; C2-C3-C4-C5 -97° | 1.22 |
| 5 | H11-O1-C2-C3 -69°; O1-C2-C3-C4 -63°; C2-C3-C4-C5 -86° | 1.91 |

OCc1cccc(CCC(F)(F)F)c1

| conformer | shape | ΔE (kcal/mol) |
| --- | --- | --- |
| 1 | H15-O1-C2-C3 173°; O1-C2-C3-C4 165°; C6-C7-C8-C9 -97°; C7-C8-C9-C10 -178°; C8-C9-C10-F11 -180° | 0.00 |
| 2 | H15-O1-C2-C3 178°; O1-C2-C3-C4 -10°; C6-C7-C8-C9 -84°; C7-C8-C9-C10 -180°; C8-C9-C10-F11 60° | 0.23 |
| 3 | H15-O1-C2-C3 172°; O1-C2-C3-C4 -31°; C6-C7-C8-C9 88°; C7-C8-C9-C10 179°; C8-C9-C10-F11 60° | 0.28 |
| 4 | H15-O1-C2-C3 -57°; O1-C2-C3-C4 134°; C6-C7-C8-C9 -111°; C7-C8-C9-C10 68°; C8-C9-C10-F11 53° | 0.36 |
| 5 | H15-O1-C2-C3 -56°; O1-C2-C3-C4 -43°; C6-C7-C8-C9 109°; C7-C8-C9-C10 -68°; C8-C9-C10-F11 68° | 0.61 |